Bonds broken and formed, calculated (gas phase, 298.15 K, bond dissociation enthalpies in kcal/mol, from a machine-learned potential, ±0.5 kcal/mol)

C1CC(C2CN=NN2)C1 + [H][H] -> C1CNN=N1 + C1CCC1
Broken: C-C in C1CC(C2CN=NN2)C1 83.1, H-H in [H][H] 104.1
Formed: C-H in C1CNN=N1 90.7, C-H in C1CCC1 99.8
ΔH = 187.2 - 190.5 = -3.3 kcal/mol